Enthalpies of homolysis of C#CC1CC(C(C)(C)C)OC1=O (computed, isolated molecules, 298.15 K, machine-learned potential, ±0.02 eV)

bond,radicals formed,enthalpy of homolysis (eV)
C-H,[C]#CC1CC(C(C)(C)C)OC1=O + [H],5.801
C-C,[C]#C + CC(C)(C)C1C[CH]C(=O)O1,5.070
C-H,C#CC1CC(C([CH2])(C)C)OC1=O + [H],4.422
C-H,C#CC1[CH]C(C(C)(C)C)OC1=O + [H],4.329
C-H,C#CC1C[C](C(C)(C)C)OC1=O + [H],4.171
C-C,C#CC1CC([C](C)C)OC1=O + [CH3],3.813
C-C,C#CC1C[CH]OC1=O + C[C](C)C,3.786
C-H,C#C[C]1CC(C(C)(C)C)OC1=O + [H],3.624